Geometry (calculated, gas phase, Å, at the energy minimum):

OC/C=C/c1cccc(Cl)c1, C9H9ClO

Rotational constants (GHz): 2.464, 0.366, 0.325

20
C9H9ClO
O -0.951 -3.959 -1.019
C -0.193 3.139 1.043
C 0.110 -3.069 -1.341
H 1.034 -3.355 -0.830
C 1.091 1.092 1.128
C -1.056 2.535 0.132
C 0.487 -0.906 -0.173
C 0.875 2.403 1.530
C 0.225 0.485 0.216
C -0.235 -1.652 -1.016
H -1.128 -1.262 -1.489
C -0.854 1.227 -0.279
H -0.344 4.157 1.370
H 1.366 -1.355 0.280
H 1.933 0.544 1.527
H 0.267 -3.190 -2.412
H -1.538 0.782 -0.987
Cl 1.962 3.126 2.667
H -1.893 3.097 -0.258
H -1.158 -3.840 -0.090

OC/C=C\c1cccc(Cl)c1, C9H9ClO

Rotational constants (GHz): 2.191, 0.421, 0.387

20
C9H9ClO
C -1.954 -1.666 0.035
C 0.340 0.397 -0.506
C 0.759 1.725 -0.375
C 2.502 1.052 1.164
H 2.637 -1.050 1.537
H 0.252 2.513 -0.914
H -3.616 -0.848 0.621
Cl 2.316 3.689 0.618
C 1.822 2.037 0.459
O -3.327 -1.735 0.396
H -2.535 -0.922 -1.928
C -0.800 0.100 -1.388
H -1.349 -1.306 0.870
C 2.103 -0.270 1.013
H 0.765 -1.634 0.046
C -1.762 -0.808 -1.177
C 1.037 -0.598 0.184
H -1.660 -2.696 -0.169
H -0.860 0.700 -2.289
H 3.331 1.320 1.802

C/C(=C\c1ccc([N+](=O)[O-])cc1)CC(=O)O, C11H11NO4

Rotational constants (GHz): 1.939, 0.181, 0.172

27
C11H11NO4
C 0.806 0.083 1.273
N 4.404 -0.044 2.231
H 4.189 -1.060 -0.210
C 0.835 -0.453 -0.019
O 4.318 0.453 3.344
H -2.411 -1.087 -2.316
H -0.139 0.368 1.712
C -3.861 -0.271 -1.024
C -0.383 -0.627 -0.824
O -4.909 -0.461 -1.852
H 2.095 -1.313 -1.530
C 3.169 -0.188 1.453
O -3.975 -0.232 0.171
H 1.961 0.629 3.014
H -0.428 -1.550 -1.393
C 2.063 -0.879 -0.540
C 3.237 -0.744 0.184
H -5.688 -0.555 -1.288
H -1.868 2.312 -1.031
C 1.971 0.222 2.015
C -2.576 -0.137 -1.805
H -2.747 0.611 -2.582
C -1.469 1.593 -0.313
H -0.491 1.940 0.011
C -1.404 0.234 -0.944
O 5.445 -0.430 1.718
H -2.143 1.586 0.544